Relaxed molecules, calculated positions (Å). Atoms in the order of the SMILES, hydrogens last

**CS/C=C/CO**

Double bond: C3=C4

Angles: C1–S2–C3 100°, S2–C3–C4 124°, C3–C4–C5 123°, C4–C5–O6 113°

atom x y z
C1 1.38 2.54 0.02
S2 -0.32 2.02 0.34
C3 -0.23 0.36 -0.21
C4 -1.00 -0.62 0.26
C5 -0.98 -2.00 -0.30
O6 -0.67 -2.98 0.68
H7 1.62 2.40 -1.03
H8 1.43 3.59 0.26
H9 2.08 1.99 0.64
H10 0.46 0.17 -1.03
H11 -1.67 -0.43 1.09
H12 -1.97 -2.28 -0.67
H13 -0.28 -2.05 -1.14
H14 0.15 -2.70 1.10

**CC(=O)/N=C/C=C/c1ccc(Cl)cc1**

Double bonds: C2=O3, N4=C5, C6=C7
Aromatic bonds: C8:C9, C8:C14, C9:C10, C10:C11, C11:C13, C13:C14

Angles: C1–C2–O3 124°, C1–C2–N4 113°, O3–C2–N4 123°, C2–N4–C5 116°, N4–C5–C6 122°, C5–C6–C7 121°, C6–C7–C8 127°, C7–C8–C9 119°, C7–C8–C14 123°, C9–C8–C14 118°, C8–C9–C10 121°, C9–C10–C11 120°, C10–C11–Cl12 120°, C10–C11–C13 121°, Cl12–C11–C13 119°, C11–C13–C14 120°, C8–C14–C13 121°

atom x y z
C1 -4.05 -2.73 2.22
C2 -2.56 -2.69 2.11
O3 -1.81 -3.28 2.86
N4 -2.10 -1.95 0.99
C5 -1.04 -1.26 1.18
C6 -0.43 -0.50 0.12
C7 0.67 0.24 0.34
C8 1.39 1.04 -0.64
C9 2.55 1.72 -0.24
C10 3.27 2.50 -1.13
C11 2.84 2.61 -2.45
Cl12 3.73 3.57 -3.57
C13 1.70 1.94 -2.88
C14 0.98 1.17 -1.98
H15 -4.45 -1.72 2.21
H16 -4.46 -3.24 1.34
H17 -4.35 -3.25 3.12
H18 -0.57 -1.23 2.17
H19 -0.91 -0.56 -0.85
H20 1.09 0.24 1.34
H21 2.88 1.64 0.78
H22 4.16 3.03 -0.82
H23 1.38 2.03 -3.90
H24 0.09 0.65 -2.32

**C=C[C@H](Cc1ccc([N+](=O)[O-])cc1)C(=O)O**

Double bonds: C1=C2, N9=O10, C14=O15
Aromatic bonds: C5:C6, C5:C13, C6:C7, C7:C8, C8:C12, C12:C13

Angles: C1–C2–C3 124°, C2–C3–C4 111°, C2–C3–C14 108°, C4–C3–C14 110°, C3–C4–C5 113°, C4–C5–C6 120°, C4–C5–C13 121°, C6–C5–C13 119°, C5–C6–C7 121°, C6–C7–C8 118°, C7–C8–N9 118°, C7–C8–C12 122°, N9–C8–C12 119°, C8–N9–O10 118°, C8–N9–O11 117°, O10–N9–O11 125°, C8–C12–C13 119°, C5–C13–C12 121°, C3–C14–O15 125°, C3–C14–O16 113°, O15–C14–O16 123°

atom x y z
C1 -2.50 2.87 2.01
C2 -1.32 2.25 2.08
C3 -0.73 1.45 0.95
C4 -0.52 -0.01 1.37
C5 0.03 -0.86 0.26
C6 -0.84 -1.39 -0.70
C7 -0.35 -2.14 -1.77
C8 1.02 -2.35 -1.85
N9 1.54 -3.14 -2.97
O10 0.74 -3.58 -3.78
O11 2.75 -3.30 -3.03
C12 1.90 -1.84 -0.92
C13 1.40 -1.09 0.14
C14 0.60 2.07 0.58
O15 1.61 1.96 1.23
O16 0.54 2.78 -0.55
H17 -3.09 2.85 1.10
H18 -2.89 3.42 2.85
H19 -0.73 2.29 2.99
H20 -1.38 1.50 0.08
H21 -1.48 -0.40 1.71
H22 0.16 -0.03 2.22
H23 -1.90 -1.22 -0.62
H24 -1.01 -2.56 -2.51
H25 2.96 -2.03 -1.03
H26 2.07 -0.67 0.87
H27 1.42 3.16 -0.69